Calculated positions (Å), relaxed molecules. Atoms in the order of the SMILES, hydrogens last

N#Cc1ccc(/C(CC(N)=O)=N/O)cc1:

atom x y z
N1 -1.894 -0.336 5.461
C2 -1.426 -0.271 4.403
C3 -0.841 -0.193 3.095
C4 0.399 -0.793 2.854
C5 0.965 -0.716 1.595
C6 0.305 -0.041 0.562
C7 0.900 0.031 -0.790
C8 0.474 1.113 -1.745
C9 -0.730 0.683 -2.578
N10 -0.443 -0.207 -3.557
O11 -1.847 1.114 -2.367
N12 1.763 -0.876 -1.076
O13 2.250 -0.740 -2.389
C14 -0.931 0.559 0.811
C15 -1.505 0.479 2.072
H16 0.909 -1.309 3.655
H17 1.923 -1.174 1.399
H18 1.307 1.349 -2.402
H19 0.183 2.001 -1.194
H20 0.468 -0.630 -3.600
H21 -1.210 -0.609 -4.064
H22 2.913 -1.432 -2.428
H23 -1.464 1.065 0.017
H24 -2.466 0.935 2.264

Angles: N1–C2–C3 180°, C2–C3–C4 120°, C2–C3–C15 120°, C4–C3–C15 120°, C3–C4–C5 120°, C4–C5–C6 120°, C5–C6–C7 121°, C5–C6–C14 120°, C7–C6–C14 120°, C6–C7–C8 120°, C6–C7–N12 116°, C8–C7–N12 124°, C7–C8–C9 112°, C8–C9–N10 114°, C8–C9–O11 122°, N10–C9–O11 124°, C7–N12–O13 112°, C6–C14–C15 120°, C3–C15–C14 120°

C7=N12 E: C6 and O13 on opposite sides

FC(F)(F)c1ccc(-c2ccc[nH]2)cc1:

atom x y z
F1 -4.437 0.905 -1.035
C2 -3.986 -0.119 -0.294
F3 -4.590 -0.028 0.896
F4 -4.427 -1.238 -0.881
C5 -2.494 -0.102 -0.173
C6 -1.716 -0.641 -1.193
C7 -0.335 -0.598 -1.106
C8 0.297 -0.002 -0.008
C9 1.752 0.043 0.061
C10 2.701 -0.010 -0.940
C11 3.977 0.095 -0.332
C12 3.775 0.206 1.022
N13 2.427 0.184 1.248
C14 -0.501 0.542 1.003
C15 -1.885 0.489 0.927
H16 -2.192 -1.110 -2.043
H17 0.266 -1.047 -1.885
H18 2.495 -0.082 -1.994
H19 4.932 0.098 -0.827
H20 4.472 0.293 1.836
H21 1.997 0.174 2.154
H22 -0.043 1.036 1.849
H23 -2.489 0.911 1.717

Angles: F1–C2–F3 107°, F1–C2–F4 107°, F1–C2–C5 112°, F3–C2–F4 107°, F3–C2–C5 112°, F4–C2–C5 112°, C2–C5–C6 120°, C2–C5–C15 120°, C6–C5–C15 120°, C5–C6–C7 120°, C6–C7–C8 121°, C7–C8–C9 120°, C7–C8–C14 118°, C9–C8–C14 122°, C8–C9–C10 131°, C8–C9–N13 122°, C10–C9–N13 107°, C9–C10–C11 108°, C10–C11–C12 107°, C11–C12–N13 108°, C9–N13–C12 110°, C8–C14–C15 121°, C5–C15–C14 120°